Wheel of single atoms of C and O, C22O5, computed

Start (Å):
C (4.19, -0.01, -0.06); C (3.81, 1.50, -0.07); C (3.17, 2.69, 0.01); C (2.17, 3.66, 0.06); C (0.73, 4.04, 0.13); C (-0.71, 4.06, 0.03); C (-2.15, 3.58, 0.01); C (-3.13, 2.63, 0.07); C (-3.82, 1.47, -0.21); C (-4.22, 0.01, 0.04); C (-3.86, -1.32, -0.08); C (-3.07, -2.72, 0.06); C (-2.02, -3.72, 0.04); C (-0.67, -4.03, -0.08); C (0.70, -3.98, 0.04); C (2.18, -3.61, -0.06); C (3.27, -2.61, -0.04); C (3.97, -1.39, -0.03); O (-2.81, 0.09, -0.08); O (-1.37, -0.01, -0.00); O (-0.06, 0.02, -0.00); O (1.39, 0.01, 0.08); O (2.90, 0.03, -0.07); C (-0.01, -2.81, -0.08); C (-0.03, -1.41, 0.00); C (0.05, 1.37, -0.11); C (-0.00, 2.84, 0.10)

Relaxed: C22O5
Energy released: 5199 kJ/mol, ±2%

Heated to 2200 K, 1.5 ps at each temperature: C21O4 and CO